A relaxed molecule: calculated positions (Å); atoms in no particular order

atom x y z
H1 2.03 0.89 -0.16
H2 2.43 0.94 -2.60
C3 0.04 -2.36 0.00
H4 3.28 2.28 -1.81
H5 -0.59 1.70 -1.55
C6 1.34 2.91 0.03
H7 1.77 2.57 -2.69
H8 -2.88 -0.71 2.54
H9 -0.59 -2.75 -0.79
H10 -2.24 -2.18 3.28
O11 -2.75 -2.16 0.07
H12 2.32 3.33 0.27
C13 -2.80 -1.79 2.43
H14 -3.80 -2.21 2.42
H15 0.80 3.66 -0.56
H16 0.87 -3.04 0.20
O17 0.66 -1.15 -0.39
H18 -0.31 -2.06 2.05
C19 2.29 1.86 -2.05
N20 -0.77 -2.23 1.18
C21 1.49 1.62 -0.77
C22 0.15 1.04 -1.10
H23 0.80 2.75 0.95
H24 -1.20 -0.60 -1.16
C25 -0.22 -0.22 -0.90
C26 -2.13 -2.08 1.11

Bonds of each atom but hydrogen, with their lengths:
C3: H9 1.08, H16 1.09, O17 1.41, N20 1.44
C6: H12 1.09, H15 1.10, C21 1.53, H23 1.08
O11: C26 1.21
C13: H8 1.09, H10 1.09, H14 1.08, C26 1.51
O17: C3 1.41, C25 1.38
C19: H2 1.08, H4 1.10, H7 1.09, C21 1.53
N20: C3 1.44, H18 1.00, C26 1.37
C21: H1 1.09, C6 1.53, C19 1.53, C22 1.50
C22: H5 1.09, C21 1.50, C25 1.33
C25: O17 1.38, C22 1.33, H24 1.08
C26: O11 1.21, C13 1.51, N20 1.37

Double bonds: O11=C26, C22=C25

C25=C22 Z: O17 and C21 on the same side

SMILES: CC(=O)NCO/C=C\C(C)C

Atoms in the order of the SMILES: C13, C26, O11, N20, C3, O17, C25, C22, C21, C19, C6